**Computed bond lengths and angles (isolated molecules, atoms numbered as in the SMILES, hydrogens last)**

CO[C@@](O)(CC1CCC1)N(C)C:

bond,length (Å)
C1-O2,1.416
O2-C3,1.403
C3-O4,1.402
C3-C5,1.521
C5-C6,1.514
C6-C7,1.545
C7-C8,1.544
C8-C9,1.544
C3-N10,1.463
N10-C11,1.457
N10-C12,1.455
C9-C6,1.546

angle,value (degrees)
C1-O2-C3,115.4
O2-C3-O4,111.8
O2-C3-C5,105.9
O2-C3-N10,108.8
O4-C3-C5,107.5
O4-C3-N10,107.3
C5-C3-N10,115.6
C3-C5-C6,114.2
C5-C6-C7,120.2
C5-C6-C9,117.4
C7-C6-C9,87.9
C6-C7-C8,88.3
C7-C8-C9,88.0
C8-C9-C6,88.3

C1C[C@@H]2CCO[C@@H]2[C@H]2[C@@H](OC[C@@H]3C[C@@H]4OCC[C@@H]4CN3)CN[C@@H]2C1:

bond,length (Å)
C1-C2,1.531
C2-C3,1.524
C3-C4,1.535
C4-C5,1.515
C5-O6,1.419
O6-C7,1.436
C7-C8,1.512
C8-C9,1.528
C9-O10,1.415
O10-C11,1.413
C11-C12,1.515
C12-C13,1.526
C13-C14,1.515
C14-O15,1.422
O15-C16,1.418
C16-C17,1.527
C17-C18,1.538
C18-C19,1.517
C19-N20,1.462
C9-C21,1.527
C21-N22,1.473
N22-C23,1.474
C23-C24,1.516
C24-C1,1.525
C7-C3,1.554
C23-C8,1.532
N20-C12,1.472
C18-C14,1.547

angle,value (degrees)
C2-C1-C24,114.3
C1-C2-C3,115.0
C2-C3-C4,112.8
C2-C3-C7,117.4
C4-C3-C7,103.1
C3-C4-C5,102.4
C4-C5-O6,103.7
C5-O6-C7,107.1
O6-C7-C8,107.6
O6-C7-C3,106.4
C8-C7-C3,117.3
C7-C8-C9,112.4
C7-C8-C23,114.8
C9-C8-C23,102.2